Proton affinities, calculated (gas phase, 298.15 K, ±2 kJ/mol)

CC#CC(C)(O)OC

ion formed	atom	proton affinity (kJ/mol)
CC#CC(C)(O)[OH+]C	O	839

COCSCC(C)(C)C

ion formed	atom	proton affinity (kJ/mol)
COC[SH+]CC(C)(C)C	S	851
C[OH+]CSCC(C)(C)C	O	827

CC(=O)Nc1nnsn1

ion formed	atom	proton affinity (kJ/mol)
CC(=[OH+])Nc1nnsn1	O	871
CC(=O)Nc1n[nH+]sn1	N	798

CSCC(C)(C)C#N

ion formed	atom	proton affinity (kJ/mol)
C[SH+]CC(C)(C)C#N	S	830
CSCC(C)(C)C#[NH+]	N	819

COC1CSC(NN)C1

ion formed	atom	proton affinity (kJ/mol)
COC1CSC([NH2+]N)C1	N	946
COC1CSC(N[NH3+])C1	N	941